Effects of one substituent, calculated (isolated molecules, 298.15 K, machine-learned potential, ±0.02 eV):

Bond dissociation enthalpy

substituent: molecule, product, bond dissociation enthalpy (eV)
methylthio: CSC(F)NC(=O)c1ccccc1, CSC(F)[N]C(=O)c1ccccc1 + [H], 4.599
tert-butyl: CC(C)(C)C(F)NC(=O)c1ccccc1, CC(C)(C)C(F)[N]C(=O)c1ccccc1 + [H], 4.644
isopropyl: CC(C)C(F)NC(=O)c1ccccc1, CC(C)C(F)[N]C(=O)c1ccccc1 + [H], 4.649
phenyl: O=C(NC(F)c1ccccc1)c1ccccc1, O=C([N]C(F)c1ccccc1)c1ccccc1 + [H], 4.650
cyclopropyl: O=C(NC(F)C1CC1)c1ccccc1, O=C([N]C(F)C1CC1)c1ccccc1 + [H], 4.656
ethyl: CCC(F)NC(=O)c1ccccc1, CCC(F)[N]C(=O)c1ccccc1 + [H], 4.663
methyl: CC(F)NC(=O)c1ccccc1, CC(F)[N]C(=O)c1ccccc1 + [H], 4.665
H: O=C(NCF)c1ccccc1, O=C([N]CF)c1ccccc1 + [H], 4.677
chloro: O=C(NC(F)Cl)c1ccccc1, O=C([N]C(F)Cl)c1ccccc1 + [H], 4.692
benzyl: O=C(NC(F)Cc1ccccc1)c1ccccc1, O=C([N]C(F)Cc1ccccc1)c1ccccc1 + [H], 4.694
formyl: O=CC(F)NC(=O)c1ccccc1, O=CC(F)[N]C(=O)c1ccccc1 + [H], 4.714
ethynyl: C#CC(F)NC(=O)c1ccccc1, C#CC(F)[N]C(=O)c1ccccc1 + [H], 4.739
methylsulfonyl: CS(=O)(=O)C(F)NC(=O)c1ccccc1, CS(=O)(=O)C(F)[N]C(=O)c1ccccc1 + [H], 4.753
hydroxy: O=C(NC(O)F)c1ccccc1, O=C([N]C(O)F)c1ccccc1 + [H], 4.761
aminomethyl: NCC(F)NC(=O)c1ccccc1, NCC(F)[N]C(=O)c1ccccc1 + [H], 4.766
nitro: O=C(NC(F)[N+](=O)[O-])c1ccccc1, O=C([N]C(F)[N+](=O)[O-])c1ccccc1 + [H], 4.769
cyano: N#CC(F)NC(=O)c1ccccc1, N#CC(F)[N]C(=O)c1ccccc1 + [H], 4.787
acetoxy: CC(=O)OC(F)NC(=O)c1ccccc1, CC(=O)OC(F)[N]C(=O)c1ccccc1 + [H], 4.791
carbamoyl: NC(=O)C(F)NC(=O)c1ccccc1, NC(=O)C(F)[N]C(=O)c1ccccc1 + [H], 4.809
methoxy: COC(F)NC(=O)c1ccccc1, COC(F)[N]C(=O)c1ccccc1 + [H], 4.823

substituent: molecule, product, bond dissociation enthalpy (eV)
dimethylamino: CC(CCN(C)C)OS(C)(=O)=O, [CH2]C(CCN(C)C)OS(C)(=O)=O + [H], 4.471
cyclopropyl: CC(CCC1CC1)OS(C)(=O)=O, [CH2]C(CCC1CC1)OS(C)(=O)=O + [H], 4.472
benzyl: CC(CCCc1ccccc1)OS(C)(=O)=O, [CH2]C(CCCc1ccccc1)OS(C)(=O)=O + [H], 4.473
mercapto: CC(CCS)OS(C)(=O)=O, [CH2]C(CCS)OS(C)(=O)=O + [H], 4.477
hydroxy: CC(CCO)OS(C)(=O)=O, [CH2]C(CCO)OS(C)(=O)=O + [H], 4.477
carbamoyl: CC(CCC(N)=O)OS(C)(=O)=O, [CH2]C(CCC(N)=O)OS(C)(=O)=O + [H], 4.482
nitro: CC(CC[N+](=O)[O-])OS(C)(=O)=O, [CH2]C(CC[N+](=O)[O-])OS(C)(=O)=O + [H], 4.486
H: CCC(C)OS(C)(=O)=O, [CH2]C(CC)OS(C)(=O)=O + [H], 4.507

Deprotonation enthalpy

substituent: molecule, product, deprotonation enthalpy (eV)
formyl: NCC(=O)NCC=O, NCC(=O)N[CH-]C=O, 15.143
acetyl: CC(=O)CNC(=O)CN, CC(=O)[CH-]NC(=O)CN, 15.260
carboxy: NCC(=O)NCC(=O)O, NCC(=O)N[CH-]C(=O)O, 15.463
cyano: N#CCNC(=O)CN, N#C[CH-]NC(=O)CN, 15.564
methoxycarbonyl: COC(=O)CNC(=O)CN, COC(=O)[CH-]NC(=O)CN, 15.583
methylsulfonyl: CS(=O)(=O)CNC(=O)CN, CS(=O)(=O)[CH-]NC(=O)CN, 15.659
carbamoyl: NCC(=O)NCC(N)=O, NCC(=O)N[CH-]C(N)=O, 15.744
methylsulfinyl: CS(=O)CNC(=O)CN, CS(=O)[CH-]NC(=O)CN, 16.008